**Geometry of CC(=O)O[C@H](CN)Cc1ccc(C)cc1, C12H17NO2, computed (gas phase, Å, at the energy minimum)**

32
CC(=O)O[C@H](CN)Cc1ccc(C)cc1 C12H17NO2
H 0.3278 -1.2695 1.5205
C 3.1745 -2.2847 -3.2218
H -0.8423 -0.1396 -2.2053
N 0.4264 0.2701 2.9178
C -3.1162 1.4545 1.0794
O -2.0146 1.0528 1.7397
C -0.2034 1.0819 0.1277
H 2.4031 0.4074 0.5164
H 3.9281 -2.8032 -2.6315
C -1.0985 0.2094 1.0008
C 0.1828 -0.3353 -1.9147
H 3.8268 -1.0382 -0.8917
C 0.9820 -1.1540 -2.7039
H 3.6950 -1.6863 -3.9706
H -1.0868 -1.2161 2.5743
H -0.1983 0.8552 3.4572
H 0.9540 -0.2836 3.5780
C 0.6838 0.2415 -0.7480
H 2.5816 -3.0299 -3.7494
H -4.8713 2.6008 1.4140
H -3.4022 3.2506 2.1789
C 2.0052 -0.0243 -0.3934
O -3.3744 1.1340 -0.0524
C 2.8032 -0.8429 -1.1857
H -4.1915 1.8448 2.8786
C 2.3050 -1.4205 -2.3524
C -3.9595 2.3463 1.9418
H -0.8467 1.7089 -0.4895
H 0.3945 1.7211 0.7752
H -1.6862 -0.4586 0.3715
C -0.3544 -0.5990 2.0430
H 0.5724 -1.5937 -3.6044

Rotational constants (GHz): 1.279, 0.289, 0.250